Reaction enthalpies from bond strengths, computed (gas phase, 298.15 K, bond dissociation enthalpies in kJ/mol, from a machine-learned potential, ±2 kJ/mol)

NC(=O)NC(=S)NCCl + F (hydrogen fluoride) → FCCl + NC(=O)NC(N)=S
Broken: C-N in NC(=O)NC(=S)NCCl 334.8, F-H in F (hydrogen fluoride) 570.3
Formed: C-F in FCCl 459.0, N-H in NC(=O)NC(N)=S 410.3
ΔH = 905.1 - 869.3 = 35.8 kJ/mol

COC(=O)CC(=O)CC1CC1 + Cl (hydrogen chloride) → CCl (chloromethane) + O=C(O)CC(=O)CC1CC1
Broken: C-O in COC(=O)CC(=O)CC1CC1 370.4, Cl-H in Cl (hydrogen chloride) 431.1
Formed: C-Cl in CCl (chloromethane) 349.7, O-H in O=C(O)CC(=O)CC1CC1 461.9
ΔH = 801.5 - 811.6 = -10.1 kJ/mol